# Bond lengths and angles (computed, gas phase, atoms numbered as in the SMILES, hydrogens last)

## CS[C@@H]1C[C@@H]1OC(F)(F)F

bond,length (Å)
C1-S2,1.802
S2-C3,1.768
C3-C4,1.511
C4-C5,1.492
C5-O6,1.411
O6-C7,1.342
C7-F8,1.334
C7-F9,1.338
C7-F10,1.320
C5-C3,1.498
C1-H11,1.087
C1-H12,1.088
C1-H13,1.087
C3-H14,1.082
C4-H15,1.079
C4-H16,1.079
C5-H17,1.080

angle,value (degrees)
C1-S2-C3,99.4
S2-C3-C4,117.2
S2-C3-C5,121.2
C4-C3-C5,59.4
C3-C4-C5,59.9
C4-C5-O6,119.4
C4-C5-C3,60.7
O6-C5-C3,116.6
C5-O6-C7,114.9
O6-C7-F8,112.9
O6-C7-F9,112.4
O6-C7-F10,108.0
F8-C7-F9,106.7
F8-C7-F10,108.3

## CS/C(O)=C\C(=O)Cc1ccc(N)cc1

bond,length (Å)
C1-S2,1.803
S2-C3,1.747
C3-O4,1.357
C3=C5,1.349
C5-C6,1.462
C6=O7,1.221
C6-C8,1.521
C8-C9,1.508
C9:C10,1.396
C10:C11,1.387
C11:C12,1.397
C12-N13,1.398
C12:C14,1.394
C14:C15,1.389
C15:C9,1.392
C1-H16,1.087
C1-H17,1.083
C1-H18,1.087
O4-H19,0.963
C5-H20,1.082
C8-H21,1.088
C8-H22,1.091
C10-H23,1.083
C11-H24,1.083
N13-H25,1.006
N13-H26,1.006
C14-H27,1.083
C15-H28,1.083

angle,value (degrees)
C1-S2-C3,104.1
S2-C3-O4,112.5
S2-C3-C5,129.7
O4-C3-C5,117.8
C3-C5-C6,126.8
C5-C6-O7,124.6
C5-C6-C8,114.8
O7-C6-C8,120.6
C6-C8-C9,109.5
C8-C9-C10,120.1
C8-C9-C15,121.9
C10-C9-C15,118.0
C9-C10-C11,121.2
C10-C11-C12,120.5

## CC(=O)Oc1ccc(C(N)=O)o1

bond,length (Å)
C1-C2,1.495
C2=O3,1.195
C2-O4,1.372
O4-C5,1.353
C5:C6,1.358
C6:C7,1.431
C7:C8,1.354
C8-C9,1.470
C9-N10,1.357
C9=O11,1.217
C8:O12,1.376
O12:C5,1.345
C1-H13,1.083
C1-H14,1.088
C1-H15,1.088
C6-H16,1.071
C7-H17,1.075
N10-H18,1.002
N10-H19,1.002

angle,value (degrees)
C1-C2-O3,127.0
C1-C2-O4,109.4
O3-C2-O4,123.6
C2-O4-C5,119.7
O4-C5-C6,137.0
O4-C5-O12,110.7
C6-C5-O12,112.3
C5-C6-C7,104.7
C6-C7-C8,107.0
C7-C8-C9,131.5
C7-C8-O12,110.0
C9-C8-O12,118.5
C8-C9-N10,115.2
C8-C9-O11,121.1

## CC(=O)O[C@@H]1CCC=C1C#N

bond,length (Å)
C1-C2,1.498
C2=O3,1.203
C2-O4,1.351
O4-C5,1.442
C5-C6,1.531
C6-C7,1.538
C7-C8,1.499
C8=C9,1.338
C9-C10,1.426
C10#N11,1.158
C9-C5,1.506
C1-H12,1.088
C1-H13,1.084
C1-H14,1.088
C5-H15,1.087
C6-H16,1.086
C6-H17,1.089
C7-H18,1.089
C7-H19,1.092
C8-H20,1.080

angle,value (degrees)
C1-C2-O3,126.0
C1-C2-O4,110.7
O3-C2-O4,123.3
C2-O4-C5,115.1
O4-C5-C6,112.4
O4-C5-C9,106.0
C6-C5-C9,103.0
C5-C6-C7,105.8
C6-C7-C8,103.2
C7-C8-C9,111.6
C8-C9-C10,125.9
C8-C9-C5,111.7
C10-C9-C5,122.3
C9-C10-N11,178.4

## CNC(C)(C)N1[C@@H]2C[C@@H](CO)C[C@]2(CN)CC1(F)F

bond,length (Å)
C1-N2,1.457
N2-C3,1.453
C3-C4,1.529
C3-C5,1.525
C3-N6,1.494
N6-C7,1.472
C7-C8,1.540
C8-C9,1.528
C9-C10,1.508
C10-O11,1.422
C9-C12,1.527
C12-C13,1.532
C13-C14,1.527
C14-N15,1.461
C13-C16,1.529
C16-C17,1.509
C17-F18,1.366
C17-F19,1.397
C17-N6,1.399
C13-C7,1.555
C1-H20,1.088
C1-H21,1.095
C1-H22,1.088
N2-H23,1.011
C4-H24,1.087
C4-H25,1.088
C4-H26,1.090
C5-H27,1.088
C5-H28,1.086
C5-H29,1.086
C7-H30,1.089
C8-H31,1.095
C8-H32,1.085
C9-H33,1.094
C10-H34,1.096
C10-H35,1.095
O11-H36,0.958
C12-H37,1.092
C12-H38,1.094
C14-H39,1.097
C14-H40,1.091
N15-H41,1.010
N15-H42,1.011
C16-H43,1.088
C16-H44,1.089

angle,value (degrees)
C1-N2-C3,115.9
N2-C3-C4,106.8
N2-C3-C5,108.4
N2-C3-N6,110.4
C4-C3-C5,108.9
C4-C3-N6,111.7
C5-C3-N6,110.4
C3-N6-C7,117.3
C3-N6-C17,121.5
C7-N6-C17,110.4
N6-C7-C8,115.0
N6-C7-C13,106.1
C8-C7-C13,105.6
C7-C8-C9,105.5

## CNC(C)(C)N1[C@@H]2C[C@H](CO)C[C@]2(CN)CC1(F)F

bond,length (Å)
C1-N2,1.457
N2-C3,1.472
C3-C4,1.526
C3-C5,1.529
C3-N6,1.471
N6-C7,1.467
C7-C8,1.529
C8-C9,1.527
C9-C10,1.514
C10-O11,1.419
C9-C12,1.535
C12-C13,1.540
C13-C14,1.528
C14-N15,1.462
C13-C16,1.529
C16-C17,1.509
C17-F18,1.364
C17-F19,1.399
C17-N6,1.403
C13-C7,1.552
C1-H20,1.088
C1-H21,1.088
C1-H22,1.096
N2-H23,1.012
C4-H24,1.088
C4-H25,1.089
C4-H26,1.088
C5-H27,1.087
C5-H28,1.088
C5-H29,1.089
C7-H30,1.093
C8-H31,1.094
C8-H32,1.089
C9-H33,1.095
C10-H34,1.097
C10-H35,1.089
O11-H36,0.959
C12-H37,1.094
C12-H38,1.089
C14-H39,1.092
C14-H40,1.095
N15-H41,1.011
N15-H42,1.010
C16-H43,1.089
C16-H44,1.087

angle,value (degrees)
C1-N2-C3,116.4
N2-C3-C4,109.2
N2-C3-C5,112.7
N2-C3-N6,108.2
C4-C3-C5,108.6
C4-C3-N6,107.9
C5-C3-N6,110.1
C3-N6-C7,117.4
C3-N6-C17,121.1
C7-N6-C17,110.1
N6-C7-C8,116.2
N6-C7-C13,106.5
C8-C7-C13,104.7
C7-C8-C9,102.7